**Calculated geometry (gas phase, Å, at the energy minimum)**

29
C14H12O3
C -0.3562 -0.1902 1.8120
C 0.7605 1.6655 -1.7103
C -0.5603 0.9622 -4.0585
C -0.5653 0.1377 4.1849
C -0.8582 -2.0503 3.2460
C -0.6211 -1.5467 1.9660
C 1.0300 -1.3731 -0.5856
C -0.1301 -0.3818 -0.5424
H -1.0199 -1.6203 5.3408
H 0.3135 2.7340 -4.8964
C -0.0269 0.5168 -1.7501
C -0.6839 0.1657 -2.9255
H -0.1182 1.7020 2.7699
H 1.2688 1.9302 -0.7948
H -1.0759 0.6871 -4.9675
H -1.2903 -0.7299 -2.9542
C -0.3263 0.6529 2.9225
O 2.1441 -0.8824 -0.0275
H -1.0626 -3.1052 3.3623
H -0.5434 0.7974 5.0406
H 1.4842 3.3560 -2.8083
O -0.1177 0.4227 0.6120
C -0.8338 -1.2201 4.3552
C 0.8774 2.4623 -2.8425
H -0.6464 -2.2214 1.1231
H -1.0450 -0.9739 -0.6029
O 0.9573 -2.4530 -1.1092
H 2.8263 -1.5562 -0.1421
C 0.2195 2.1121 -4.0176

Structure: O=C(O)[C@@H](Oc1ccccc1)c1ccccc1

29
C10H18O
H -1.3639 -0.9088 -0.5390
H 1.1030 -3.7656 0.9144
H 0.0175 0.1984 2.8215
H 1.0335 0.0877 -3.3353
C 0.4286 -0.0390 -2.4350
C -0.1993 1.2630 2.7381
C -0.6106 1.7719 -1.0748
H 0.2590 -2.7281 -0.9753
C 0.0590 1.3340 0.2021
H 0.9506 1.9602 0.3410
H 1.8240 -1.2252 -1.2791
H -0.1913 -0.9233 -2.6179
H -1.7852 1.0537 1.2891
H -1.0186 -3.2267 0.1395
H 0.7425 1.8012 2.8555
C 1.3289 -0.2552 -1.2227
C 0.5544 -0.1176 0.0900
H 2.1188 0.4998 -1.2307
O 0.8262 -2.8544 1.0162
C -0.1542 -2.5671 0.0242
H -0.8464 1.5368 3.5704
H 1.2458 -0.3132 0.9108
H -0.9951 1.5251 -3.1164
C -0.4581 1.1569 -2.2501
C -0.8484 1.6034 1.4040
H -1.0573 -1.0436 1.1819
H -1.2569 2.6416 -1.0143
H -1.1165 2.6628 1.3920
C -0.5898 -1.1288 0.2001

Structure: CC[C@@H]1C=CCC[C@@H]1CCO

29
C10H18O
O 1.3220 2.6368 0.8804
H 2.4936 -0.3158 -0.1124
H 0.8607 0.3443 2.0277
C 1.1176 -1.8667 0.5353
H -1.0465 1.0305 -2.4855
H 0.3453 2.6066 2.7124
C -1.3257 -1.0463 -2.0948
H -0.4779 -2.8188 -1.3835
H -0.9604 -1.6018 0.9188
C -0.6946 -1.7762 -1.1736
H -1.6608 1.8603 -0.3096
H -0.6980 2.8504 1.3071
C 2.2812 -1.3657 -0.3106
C -0.2595 0.2813 0.1863
C -1.6947 0.3911 -1.8780
H -0.8728 0.5490 2.2345
H 1.0298 -2.9508 0.4276
C 0.1822 2.3140 1.6716
H 1.3295 -1.6871 1.5904
H -1.5949 -1.5011 -3.0404
C -0.2410 -1.2525 0.1650
H 3.1860 -1.9326 -0.0957
C -0.0239 0.8161 1.5969
H 2.0641 -1.4671 -1.3744
H -2.7118 0.5665 -2.2349
H 0.5492 0.6429 -0.4541
H 1.4819 3.5786 0.9490
C -1.5754 0.7777 -0.4088
H -2.4051 0.3363 0.1533

Structure: CC[C@@H]1C=CCC[C@H]1CCO